Computed enthalpies of isomers (gas phase, 298.15 K, ±0.9 kJ/mol)

**C11H9F3O2**

isomer	ΔH relative to the lowest isomer listed (kJ/mol)
COC(=O)/C=C\c1cccc(C(F)(F)F)c1	20.1
COC(=O)/C=C/c1cccc(C(F)(F)F)c1	0.0

**C4H5N3OS**

isomer	ΔH relative to the lowest isomer listed (kJ/mol)
Cc1nnsc1/C=N\O	0.0
Cc1nnsc1/C=N/O	4.6

**C5H9NO3S**

isomer	ΔH relative to the lowest isomer listed (kJ/mol)
C[S@](=O)C/C(=N/O)[C@H]1CO1	6.2
C[S@](=O)C/C(=N\O)[C@@H]1CO1	0.0
C[S@](=O)C/C(=N/O)[C@@H]1CO1	7.6
C[S@](=O)C/C(=N\O)[C@H]1CO1	0.2

**C8H15NO2**

isomer	ΔH relative to the lowest isomer listed (kJ/mol)
CC(C)C(=O)/C=C\[C@H](O)CN	0.0
CC(C)C(=O)/C=C/[C@H](O)CN	0.8

**C3H4ClNO3**

isomer	ΔH relative to the lowest isomer listed (kJ/mol)
O=[N+]([O-])CO/C=C/Cl	3.9
O=[N+]([O-])CO/C=C\Cl	0.0

**C12H22BNO3S**

isomer	ΔH relative to the lowest isomer listed (kJ/mol)
CC[C@H]1C[C@H]2OCC[C@@H]2[C@H]2CS[C@@]2(NB(O)O)C1	0.0
CC[C@H]1C[C@H]2OCC[C@@H]2[C@@H]2CS[C@]2(NB(O)O)C1	1.7
CC[C@H]1C[C@H]2OCC[C@H]2[C@H]2CS[C@@]2(NB(O)O)C1	17.7

**C4H8F2O2**

isomer	ΔH relative to the lowest isomer listed (kJ/mol)
C[C@H](O)[C@@H](O)C(F)F	0.0
C[C@H](O)[C@H](O)C(F)F	2.9

**C11H16N4O2S2**

isomer	ΔH relative to the lowest isomer listed (kJ/mol)
CN[C@H]([C@@H]1Cc2[nH]ncc2S[C@@H](C#N)C1)S(C)(=O)=O	0.0
CN[C@H]([C@@H]1Cc2[nH]ncc2S[C@H](C#N)C1)S(C)(=O)=O	15.7
CN[C@H]([C@H]1Cc2[nH]ncc2S[C@H](C#N)C1)S(C)(=O)=O	5.2
CN[C@H]([C@H]1Cc2[nH]ncc2S[C@@H](C#N)C1)S(C)(=O)=O	7.6